Enthalpies of isomers, computed (gas phase, 298.15 K)

C4H6Cl2O2 (±0.016 eV)

isomer: relative enthalpy (eV)
- O=C(CCl)[C@H](O)CCl: 0.597
- O=C(CCCl)[C@H](O)Cl: 0.432
- CC(=O)O[C@H](Cl)CCl: 0.000

C6H7FO3 (±0.009 eV)

- O=C/C(O)=C\C(=O)CCF: 0.187
- O=C/C(O)=C/C(=O)CCF: 0.000

C12H10F6 (±0.012 eV)

- FC(F)(F)c1ccc([C@H]2CC[C@H]2C(F)(F)F)cc1: 0.107
- FC(F)(F)c1ccc([C@H]2CC[C@@H]2C(F)(F)F)cc1: 0.000

C5H6F2O (±0.008 eV)

- O=C/C=C\CC(F)F: 0.101
- O=C/C=C/CC(F)F: 0.000

C13H14O (±0.01 eV)

- O=Cc1cccc(/C=C\C2CCC2)c1: 0.072
- O=Cc1cccc(/C=C/C2CCC2)c1: 0.000

C4H9NO2 (±0.007 eV)

- NC/C=C(/O)CO: 0.199
- NC/C=C(\O)CO: 0.000

C11H14N2O (±0.01 eV)

- C=Cc1nc2c([nH]1)[C@]1(OC)CCC[C@@H]21: 1.531
- C=Cc1nc2c([nH]1)[C@]1(OC)CCC[C@H]21: 0.000

C11H14N6OS2 (±0.013 eV)

- C[C@H]1C[C@H]([C@@H](CSc2ccncn2)Sc2nnno2)N1: 0.094
- C[C@H]1C[C@@H]([C@@H](CSc2ccncn2)Sc2nnno2)N1: 0.082
- C[C@H]1C[C@H]([C@H](CSc2ccncn2)Sc2nnno2)N1: 0.079
- C[C@H]1C[C@@H]([C@H](CSc2ccncn2)Sc2nnno2)N1: 0.000